Calculated positions (Å), displacements from the relaxed shape (Å), forces (eV/Å, ±0.009) and work on the way back, half of force times distance (eV), distorted molecules. Atoms in the order of the SMILES, hydrogens last

Cc1ccc(CN)[nH]1

C1: at (0.27, -0.05, 2.89); moved by (-0.04, -0.08, 0.08); force (3.63, 3.49, -4.66); work (0.40)
C2: at (-0.21, 0.24, 1.42); moved by (0.01, -0.03, -0.02); force (-0.70, 0.58, 3.24); work (0.04)
C3: at (-1.17, 1.16, 1.02); moved by (0.03, 0.04, 0.03); force (0.08, 0.01, -0.70); work (0.01)
C4: at (-1.22, 0.99, -0.43); moved by (0.07, 0.03, 0.00); force (-3.21, 2.55, 1.68); work (0.07)
C5: at (-0.41, 0.02, -0.75); moved by (-0.04, 0.01, 0.04); force (2.53, -2.37, -3.68); work (0.14)
C6: at (-0.03, -0.56, -2.11); moved by (0.01, 0.04, 0.00); force (-0.80, -0.39, 0.78); work (0.01)
N7: at (1.41, -0.76, -2.18); moved by (0.00, 0.03, 0.04); force (0.87, -1.02, -1.67); work (0.05)
N8: at (0.24, -0.44, 0.33); moved by (-0.02, -0.03, -0.02); force (1.87, -1.34, 2.06); work (0.02)
H9: at (0.19, -1.03, 3.12); moved by (0.03, -0.02, -0.01); force (-0.37, -3.30, 1.01); work (-0.02)
H10: at (-0.20, 0.61, 3.53); moved by (0.01, -0.06, 0.01); force (-1.00, 0.97, 1.26); work (0.03)
H11: at (1.43, 0.26, 2.87); moved by (0.06, 0.01, -0.01); force (-2.35, -0.86, 0.38); work (0.08)
H12: at (-1.78, 1.88, 1.63); moved by (0.00, 0.09, 0.02); force (0.92, -1.05, -0.58); work (0.05)
H13: at (-1.99, 1.43, -1.07); moved by (-0.03, -0.05, 0.02); force (0.62, 0.00, 0.10); work (0.01)
H14: at (-0.48, -1.56, -2.18); moved by (0.02, 0.03, 0.01); force (0.05, 0.15, -0.09); work (0.00)
H15: at (-0.49, 0.04, -2.90); moved by (-0.02, 0.02, -0.01); force (0.11, 0.16, 0.00); work (0.00)
H16: at (1.89, 0.12, -2.29); moved by (0.02, 0.01, -0.02); force (0.04, 0.40, 0.16); work (0.00)
H17: at (1.68, -1.29, -3.06); moved by (0.04, 0.00, 0.00); force (-0.69, 0.77, 1.51); work (0.01)
H18: at (1.05, -1.10, 0.41); moved by (0.01, -0.06, 0.07); force (-1.61, 1.24, -0.79); work (0.07)

Sum of the work: 0.97 eV. Energy above the relaxed shape: 0.98 eV

NC(N)CC1CC1

N1: at (0.94, -2.43, 0.29); moved by (0.00, 0.00, 0.00); force (-0.03, 0.01, -0.03); work (0.00)
C2: at (0.50, -1.09, 0.61); moved by (0.00, 0.00, 0.00); force (-0.01, 0.01, 0.05); work (0.00)
N3: at (-0.43, -1.09, 1.75); moved by (0.00, 0.00, 0.00); force (-0.01, 0.01, -0.03); work (0.00)
C4: at (-0.18, -0.48, -0.60); moved by (0.00, 0.00, 0.00); force (0.06, -0.01, 0.00); work (0.00)
C5: at (-0.67, 0.92, -0.38); moved by (0.00, 0.00, 0.00); force (-0.02, 0.09, 0.17); work (0.00)
C6: at (-0.67, 1.90, -1.52); moved by (0.00, 0.00, 0.00); force (-0.01, 0.20, 0.07); work (0.00)
C7: at (0.33, 2.05, -0.40); moved by (0.00, 0.00, 0.00); force (-0.71, 3.08, 2.58); work (0.00)
H8: at (1.50, -2.82, 1.03); moved by (0.00, 0.00, 0.00); force (0.02, -0.01, 0.02); work (0.00)
H9: at (0.12, -3.03, 0.19); moved by (0.00, 0.00, 0.00); force (0.01, 0.01, 0.01); work (0.00)
H10: at (1.41, -0.51, 0.83); moved by (0.00, 0.00, 0.00); force (0.00, 0.00, 0.00); work (0.00)
H11: at (0.02, -1.48, 2.56); moved by (0.00, 0.00, 0.00); force (0.01, -0.01, 0.01); work (0.00)
H12: at (-0.69, -0.14, 1.99); moved by (0.00, 0.00, 0.00); force (0.01, 0.00, 0.00); work (0.00)
H13: at (-1.01, -1.13, -0.88); moved by (0.00, 0.00, 0.00); force (-0.01, 0.02, 0.00); work (0.00)
H14: at (0.53, -0.49, -1.42); moved by (0.00, 0.00, 0.00); force (0.00, -0.01, 0.00); work (0.00)
H15: at (-1.49, 1.03, 0.32); moved by (0.00, 0.00, 0.00); force (-0.02, 0.00, -0.02); work (0.00)
H16: at (-0.30, 1.54, -2.47); moved by (0.00, 0.00, 0.00); force (0.03, 0.03, 0.00); work (0.00)
H17: at (-1.47, 2.61, -1.58); moved by (0.00, 0.00, 0.00); force (-0.01, -0.04, -0.01); work (0.00)
H18: at (1.36, 1.79, -0.61); moved by (0.00, 0.00, 0.00); force (0.04, 0.21, 0.18); work (0.00)
H19: at (0.15, 3.12, 0.49); moved by (-0.04, 0.25, 0.20); force (0.64, -3.58, -2.99); work (0.76)

Sum of the work: 0.76 eV. Energy above the relaxed shape: 1.03 eV

C[C@@H]1CC[C@@H](C)C1

C1: at (-0.02, 1.81, -1.94); moved by (-0.11, 0.10, -0.01); force (5.15, -2.18, 3.18); work (0.41)
C2: at (-0.03, 0.41, -1.14); moved by (-0.03, 0.01, 0.04); force (-1.17, 1.29, -0.23); work (-0.02)
C3: at (-1.46, 0.03, -0.55); moved by (-0.08, -0.09, 0.04); force (3.23, 6.06, 0.85); work (0.38)
C4: at (-1.12, -0.89, 0.48); moved by (-0.02, 0.01, -0.03); force (1.21, -1.23, 1.19); work (0.04)
C5: at (0.23, -0.36, 1.14); moved by (0.07, -0.01, -0.04); force (-7.35, 1.40, 4.97); work (0.36)
C6: at (0.93, -1.33, 1.89); moved by (-0.02, 0.05, -0.08); force (2.36, -2.66, 2.71); work (0.20)
C7: at (0.85, 0.25, 0.11); moved by (-0.11, -0.05, 0.08); force (6.49, 5.51, -6.45); work (0.75)
H8: at (-0.64, 1.80, -2.71); moved by (-0.02, 0.05, 0.05); force (-3.03, 0.19, -2.83); work (0.04)
H9: at (-0.13, 2.57, -1.20); moved by (0.01, 0.03, 0.06); force (-0.63, 0.83, 0.27); work (-0.02)
H10: at (1.02, 2.00, -2.40); moved by (-0.07, 0.13, -0.07); force (-1.34, -0.44, 0.78); work (0.01)
H11: at (0.34, -0.35, -1.81); moved by (0.11, 0.07, 0.06); force (-0.49, -0.43, -0.63); work (0.06)
H12: at (-1.86, 1.02, -0.06); moved by (-0.08, -0.01, 0.08); force (0.62, -1.48, -0.80); work (0.05)
H13: at (-2.09, -0.17, -1.28); moved by (0.01, 0.06, 0.06); force (-2.80, -1.51, -2.81); work (0.14)
H14: at (-1.99, -1.02, 1.07); moved by (-0.06, 0.02, -0.13); force (-0.40, -0.63, 1.41); work (0.09)
H15: at (-0.86, -1.79, -0.02); moved by (0.02, 0.08, -0.08); force (0.12, -1.26, -0.01); work (0.05)
H16: at (-0.17, 0.51, 2.00); moved by (-0.01, 0.07, 0.13); force (0.92, -2.08, -2.26); work (0.22)
H17: at (1.82, -0.81, 2.42); moved by (-0.01, 0.13, 0.00); force (-1.23, -1.26, -0.75); work (0.08)
H18: at (0.24, -1.74, 2.67); moved by (-0.10, 0.08, -0.09); force (0.84, 0.22, -0.33); work (0.02)
H19: at (1.29, -2.23, 1.29); moved by (0.02, -0.04, -0.02); force (-0.22, 1.25, 0.59); work (0.03)
H20: at (1.81, -0.26, -0.27); moved by (-0.02, 0.05, -0.05); force (-1.20, 0.07, 0.77); work (0.01)
H21: at (1.34, 1.31, 0.28); moved by (0.01, 0.03, -0.03); force (-1.06, -1.65, 0.36); work (0.04)

Sum of the work: 2.93 eV. Energy above the relaxed shape: 2.77 eV

O=C(Cl)CCC(=O)B(O)O

O1: at (-0.35, 2.02, 0.22); moved by (-0.01, 0.00, 0.04); force (3.02, 2.30, -3.52); work (0.09)
C2: at (-1.01, 1.29, 0.78); moved by (-0.01, -0.06, -0.11); force (-2.69, 0.72, 5.07); work (0.29)
Cl3: at (-1.56, 2.04, 2.49); moved by (0.02, 0.06, 0.03); force (-0.16, -0.64, -0.42); work (0.03)
C4: at (-1.50, -0.02, 0.63); moved by (-0.06, 0.05, -0.02); force (4.75, -3.35, 0.15); work (0.23)
C5: at (-1.05, -0.56, -0.71); moved by (0.04, -0.02, 0.05); force (-0.88, 2.31, -2.09); work (0.09)
C6: at (0.42, -0.29, -1.08); moved by (0.06, 0.06, 0.10); force (-2.21, -1.19, -7.16); work (0.46)
O7: at (0.65, -0.25, -2.40); moved by (0.03, -0.04, -0.04); force (-0.67, 0.17, 5.91); work (0.13)
B8: at (1.61, -0.43, -0.15); moved by (-0.01, -0.07, 0.03); force (3.28, 1.85, -1.70); work (0.11)
O9: at (1.45, -0.59, 1.14); moved by (-0.02, 0.03, -0.01); force (3.24, -0.71, 4.28); work (0.06)
O10: at (2.83, -0.13, -0.72); moved by (0.00, 0.00, 0.00); force (-0.52, -0.23, -0.62); work (0.00)
H11: at (-0.97, -0.66, 1.44); moved by (-0.01, 0.01, 0.02); force (-0.72, 1.24, -0.94); work (0.00)
H12: at (-2.47, -0.16, 0.82); moved by (0.04, -0.03, -0.01); force (-3.91, -0.03, 0.60); work (0.08)
H13: at (-1.72, -0.07, -1.53); moved by (-0.01, -0.02, -0.02); force (1.34, -0.82, 1.17); work (0.01)
H14: at (-1.22, -1.60, -0.79); moved by (0.07, 0.01, 0.03); force (-0.08, -1.18, 0.07); work (0.01)
H15: at (2.38, -0.58, 1.69); moved by (0.08, 0.02, 0.07); force (-3.61, 0.02, -2.30); work (0.22)
H16: at (2.76, 0.07, -1.69); moved by (0.04, 0.06, -0.02); force (-0.19, -0.46, 1.50); work (0.03)

Sum of the work: 1.84 eV. Energy above the relaxed shape: 2.01 eV